Computed conformers (isolated molecules, atoms numbered as in the SMILES, hydrogens last, from a machine-learned potential, ±0.1 kcal/mol)

**C=C[C@H](S/C=C\c1cccs1)C(=C)C**

conformer	shape	energy above the lowest (kcal/mol)
1	C1-C2-C3-S4 1°; C2-C3-S4-C5 -71°; C3-S4-C5-C6 172°; C5-C6-C7-C8 6°; C2-C3-C12-C13 21°	0.00
2	C1-C2-C3-S4 -115°; C2-C3-S4-C5 -179°; C3-S4-C5-C6 -171°; C5-C6-C7-C8 -5°; C2-C3-C12-C13 -124°	0.06
3	C1-C2-C3-S4 11°; C2-C3-S4-C5 179°; C3-S4-C5-C6 171°; C5-C6-C7-C8 11°; C2-C3-C12-C13 -114°	0.44
4	C1-C2-C3-S4 6°; C2-C3-S4-C5 68°; C3-S4-C5-C6 -171°; C5-C6-C7-C8 -9°; C2-C3-C12-C13 -115°	1.09
5	C1-C2-C3-S4 -113°; C2-C3-S4-C5 -169°; C3-S4-C5-C6 -52°; C5-C6-C7-C8 -23°; C2-C3-C12-C13 -122°	1.99

**CC[C@H]1C(=O)N[C@H]1S(C)(=O)=O**

conformer	shape	energy above the lowest (kcal/mol)
1	C1-C2-C3-C4 81°; N6-C7-S8-C9 50°	0.00
2	C1-C2-C3-C4 74°; N6-C7-S8-C9 -74°	0.16
3	C1-C2-C3-C4 69°; N6-C7-S8-C9 177°	0.23
4	C1-C2-C3-C4 -177°; N6-C7-S8-C9 59°	0.50

**FC[C@H]1CSCS1**

conformer	shape	energy above the lowest (kcal/mol)
1	F1-C2-C3-C4 65°	0.00
2	F1-C2-C3-C4 63°	1.58
3	F1-C2-C3-C4 178°	3.45
4	F1-C2-C3-C4 -58°	3.69

14
FC[C@H]1CSCS1 conformer 1, 0.00 kcal/mol
F -2.22 -1.29 -0.94
C -0.88 -1.01 -1.17
C -0.55 0.33 -0.55
C -0.66 0.32 0.97
S 0.80 -0.50 1.64
C 1.91 0.51 0.65
S 1.16 0.78 -0.99
H -0.72 -0.99 -2.24
H -0.29 -1.80 -0.72
H -1.21 1.10 -0.96
H -0.73 1.33 1.36
H -1.54 -0.25 1.29
H 2.08 1.48 1.12
H 2.85 -0.01 0.53

14
FC[C@H]1CSCS1 conformer 2, 1.58 kcal/mol
F 1.95 -0.36 -1.95
C 1.41 -0.94 -0.81
C 0.74 0.13 0.01
C -0.43 0.78 -0.72
S -1.46 1.62 0.48
C -1.53 0.17 1.53
S 0.10 -0.63 1.55
H 0.68 -1.69 -1.13
H 2.21 -1.43 -0.27
H 1.47 0.89 0.29
H -0.08 1.50 -1.45
H -1.02 0.02 -1.24
H -1.77 0.48 2.55
H -2.28 -0.53 1.17

14
FC[C@H]1CSCS1 conformer 3, 3.45 kcal/mol
F 1.56 1.76 -1.64
C 1.57 1.01 -0.48
C 0.39 0.06 -0.46
C 0.41 -0.81 0.78
S -1.17 -1.68 0.89
C -2.19 -0.37 0.16
S -1.15 1.00 -0.41
H 2.50 0.45 -0.46
H 1.53 1.69 0.37
H 0.41 -0.57 -1.36
H 1.19 -1.57 0.72
H 0.58 -0.20 1.67
H -2.89 0.03 0.89
H -2.75 -0.80 -0.67

14
FC[C@H]1CSCS1 conformer 4, 3.69 kcal/mol
F 0.13 1.75 0.80
C -0.91 0.87 1.05
C -0.72 -0.43 0.29
C -0.61 -0.23 -1.22
S 1.13 -0.13 -1.76
C 1.89 -0.46 -0.15
S 0.71 -1.38 0.85
H -1.83 1.36 0.74
H -0.93 0.69 2.12
H -1.59 -1.05 0.51
H -1.07 -1.06 -1.74
H -1.11 0.69 -1.52
H 2.76 -1.09 -0.31
H 2.16 0.47 0.33

**CC(C)[C@H]1C[C@H]1C(C)(C)C**

conformer	shape	energy above the lowest (kcal/mol)
1	C1-C2-C4-C5 81°; C5-C6-C7-C8 -73°	0.00
2	C1-C2-C4-C5 66°; C5-C6-C7-C8 -104°	0.67
3	C1-C2-C4-C5 -7°; C5-C6-C7-C8 165°	5.81

**CC(C)[C@H]1C[C@@H]1C(C)(C)C**

conformer	shape	energy above the lowest (kcal/mol)
1	C1-C2-C4-C5 -153°; C5-C6-C7-C8 -37°	0.00
2	C1-C2-C4-C5 -153°; C5-C6-C7-C8 -35°	1.58
3	C1-C2-C4-C5 75°; C5-C6-C7-C8 83°	1.88

**CC1Nc2ccccc2N1**

conformer	shape	energy above the lowest (kcal/mol)
1	differs in other angles	0.00
2	differs in other angles	1.30